**Conformers, calculated (gas phase, atoms numbered as in the SMILES, hydrogens last, from a machine-learned potential, ±0.4 kJ/mol)**

CN[C@H]1CCC[C@H]2CCN[C@@]21C(F)(F)F

conformer	shape	ΔE (kJ/mol)
1	C1-N2-C3-C4 71°; N10-C11-C12-F13 -172°; N2 on C3 equatorial; C8 on C7 equatorial; N10 on C11 equatorial; C12 on C11 axial	0.0
2	C1-N2-C3-C4 160°; N10-C11-C12-F13 67°; N2 on C3 equatorial; C8 on C7 equatorial; N10 on C11 equatorial; C12 on C11 axial	1.5
3	C1-N2-C3-C4 172°; N10-C11-C12-F13 177°; N2 on C3 equatorial; C8 on C7 equatorial; N10 on C11 equatorial; C12 on C11 axial	4.7
4	C1-N2-C3-C4 77°; N10-C11-C12-F13 62°; N2 on C3 equatorial; C8 on C7 equatorial; N10 on C11 equatorial; C12 on C11 axial	8.3
5	C1-N2-C3-C4 163°; N10-C11-C12-F13 -178°; N2 on C3 equatorial; C8 on C7 equatorial; N10 on C11 equatorial; C12 on C11 axial	8.8

CN[C@H]1CCC[C@@H]2CCN[C@]21C(F)(F)F

conformer	shape	ΔE (kJ/mol)
1	C1-N2-C3-C4 79°; N10-C11-C12-F13 63°; N2 on C3 axial; C8 on C7 equatorial; N10 on C11 equatorial; C12 on C11 axial; hydrogen bond N2-H···N10 2.21 Å	0.0
2	C1-N2-C3-C4 148°; N10-C11-C12-F13 -174°; N2 on C3 axial; C8 on C7 equatorial; N10 on C11 equatorial; C12 on C11 axial	12.5
3	C1-N2-C3-C4 147°; N10-C11-C12-F13 -178°; hydrogen bond N10-H···N2 2.15 Å	14.6
4	C1-N2-C3-C4 153°; N10-C11-C12-F13 179°	19.2
5	C1-N2-C3-C4 -25°; N10-C11-C12-F13 -58°; N2 on C3 axial; C8 on C7 equatorial; N10 on C11 equatorial; C12 on C11 axial; hydrogen bond N2-H···N10 2.21 Å	24.2

COCC(=O)CC(=O)c1ccccc1

conformer	shape	ΔE (kJ/mol)
1	C1-O2-C3-C4 168°; O2-C3-C4-O5 161°; C3-C4-C6-C7 -60°; C4-C6-C7-O8 -14°; C6-C7-C9-C10 4°	0.0
2	C1-O2-C3-C4 -170°; O2-C3-C4-O5 -161°; C3-C4-C6-C7 63°; C4-C6-C7-O8 10°; C6-C7-C9-C10 180°	0.0
3	C1-O2-C3-C4 73°; O2-C3-C4-O5 5°; C3-C4-C6-C7 82°; C4-C6-C7-O8 -92°; C6-C7-C9-C10 -12°	4.7
4	C1-O2-C3-C4 -77°; O2-C3-C4-O5 7°; C3-C4-C6-C7 81°; C4-C6-C7-O8 -92°; C6-C7-C9-C10 170°	6.2

O=C(O)N1CCC[C@H](CN[C@H]2CCN[C@H]3NCN[C@H]32)C1

conformer	shape	ΔE (kJ/mol)
1	O1-C2-O3-H21 -1°; O1-C2-N4-C5 -169°; C7-C8-C9-N10 -179°; C8-C9-N10-C11 -66°; C9-N10-C11-C12 88°; hydrogen bond N10-H···N14 2.26 Å; hydrogen bond N18-H···N10 2.22 Å	0.0
2	O1-C2-O3-H21 -1°; O1-C2-N4-C5 -169°; C7-C8-C9-N10 62°; C8-C9-N10-C11 176°; C9-N10-C11-C12 76°; hydrogen bond N10-H···N14 2.27 Å; hydrogen bond N18-H···N10 2.24 Å	3.0
3	O1-C2-O3-H21 1°; O1-C2-N4-C5 10°; C7-C8-C9-N10 -85°; C8-C9-N10-C11 75°; C9-N10-C11-C12 52°	16.1
4	O1-C2-O3-H21 1°; O1-C2-N4-C5 9°; C7-C8-C9-N10 -62°; C8-C9-N10-C11 -171°; C9-N10-C11-C12 177°	17.6
5	O1-C2-O3-H21 -1°; O1-C2-N4-C5 -172°; C7-C8-C9-N10 148°; C8-C9-N10-C11 74°; C9-N10-C11-C12 136°	17.7

C#C/C(CCc1ccccc1)=N/O

conformer	shape	ΔE (kJ/mol)
1	C2-C3-C4-C5 -93°; C3-C4-C5-C6 179°; C4-C5-C6-C7 83°; C3-N12-O13-H24 178°	0.0
2	C2-C3-C4-C5 -68°; C3-C4-C5-C6 -63°; C4-C5-C6-C7 -85°; C3-N12-O13-H24 -178°	0.2
3	C2-C3-C4-C5 -100°; C3-C4-C5-C6 60°; C4-C5-C6-C7 -95°; C3-N12-O13-H24 178°	0.2
4	C2-C3-C4-C5 72°; C3-C4-C5-C6 64°; C4-C5-C6-C7 -94°; C3-N12-O13-H24 178°	0.3

C=CCc1cc(C(C)=O)n[nH]1

conformer	shape	ΔE (kJ/mol)
1	C1-C2-C3-C4 -115°; C2-C3-C4-C5 -139°; C5-C6-C7-C8 -179°	0.0
2	C1-C2-C3-C4 5°; C2-C3-C4-C5 -106°; C5-C6-C7-C8 -179°	2.4
3	C1-C2-C3-C4 -120°; C2-C3-C4-C5 40°; C5-C6-C7-C8 -178°	4.9
4	C1-C2-C3-C4 -114°; C2-C3-C4-C5 -140°; C5-C6-C7-C8 1°	17.9
5	C1-C2-C3-C4 4°; C2-C3-C4-C5 -102°; C5-C6-C7-C8 2°	19.9